**Reaction energies, calculated (isolated molecules, 298.15 K, ±3 kJ/mol)**

{"reaction": "CC(=O)CC=CN[N+](=O)[O-] + water (O) -> CC(O)(O)CC=CN[N+](=O)[O-]", "type": "hydration of the carbonyl group", "reaction_enthalpy_kj_per_mol": -26.9}
{"reaction": "CC(=O)CC=CP(C)(C)=O + methanol (CO) -> COC(C)(O)CC=CP(C)(C)=O", "type": "addition of methanol to the carbonyl group", "reaction_enthalpy_kj_per_mol": -48.4}
{"reaction": "CC(=O)CC=Cc1ccccc1 + hydrogen ([H][H]) -> CC(=O)CCCc1ccccc1", "type": "hydrogenation of the C=C bond", "reaction_enthalpy_kj_per_mol": -116.8}
{"reaction": "CC(=O)CCC=CCC#N + water (O) -> CC(=O)CCC=CCC(N)=O", "type": "addition of water to the C≡N bond", "reaction_enthalpy_kj_per_mol": -81.0}
{"reaction": "CC(=O)NC=CCC(C)C + hydrogen bromide (Br) -> CC(=O)NC(Br)CCC(C)C", "type": "addition of hydrogen bromide to the C=C bond", "reaction_enthalpy_kj_per_mol": -62.6}
{"reaction": "CC(=O)NC=CCCO + chlorine (ClCl) -> CC(=O)NC=CCC(O)Cl + hydrogen chloride (Cl)", "type": "chlorination of a saturated carbon", "reaction_enthalpy_kj_per_mol": -140.7}
{"reaction": "CC(=O)NC=CCNC(C)=O + bromine (BrBr) -> CC(=O)NCC(Br)C(Br)NC(C)=O", "type": "addition of bromine to the C=C bond", "reaction_enthalpy_kj_per_mol": -99.5}
{"reaction": "CC(=O)NC=CCOC(C)=O + methane (C) -> ethane (CC) + CC(=O)OCC=CNC=O", "type": "exchange of groups with methane", "reaction_enthalpy_kj_per_mol": 52.8}
{"reaction": "CC(=O)NC=CCc1ccc(Cl)cc1 + water (O) -> CC(=O)NC(O)CCc1ccc(Cl)cc1", "type": "addition of water to the C=C bond", "reaction_enthalpy_kj_per_mol": -60.5}
{"reaction": "CC(=O)NCC=CC#N + hydrogen chloride (Cl) -> CC(=O)NCC(Cl)CC#N", "type": "addition of hydrogen chloride to the C=C bond", "reaction_enthalpy_kj_per_mol": -64.9}
{"reaction": "CC(=O)NCC=CC(C)(C)C + chlorine (ClCl) -> CC(=O)NCC=CC(C)(C)CCl + hydrogen chloride (Cl)", "type": "chlorination of a saturated carbon", "reaction_enthalpy_kj_per_mol": -120.3}